**Proton affinities of COC(=O)C=CCF, computed (gas phase, 298.15 K, from a machine-learned potential, ±0.5 kcal/mol)**

ion formed	atom	proton affinity (kcal/mol)
COC(=[OH+])C=CCF	O	202.0
C[OH+]C(=O)C=CCF	O	181.4